Enthalpies of homolysis (calculated, gas phase, 298.15 K, ±0.02 eV):

CN(CS(C)(=O)=O)N=O:

bond,radicals formed,enthalpy of homolysis (eV)
C-H,[CH2]S(=O)(=O)CN(C)N=O + hydrogen atom ([H]),4.539
C-H,CN([CH]S(C)(=O)=O)N=O + hydrogen atom ([H]),4.076
C-H,[CH2]N(CS(C)(=O)=O)N=O + hydrogen atom ([H]),3.989
C-S,CN(C[S](=O)=O)N=O + methyl radical ([CH3]),3.136
C-N,methyl radical ([CH3]) + CS(=O)(=O)C[N]N=O,3.105
C-N,C[N]N=O + [CH2]S(C)(=O)=O,3.078
C-S,[CH2]N(C)N=O + C[S](=O)=O,2.604
N-N,C[N]CS(C)(=O)=O + [N]=O,1.960

CN(CS(C)=O)N=O:

bond,radicals formed,enthalpy of homolysis (eV)
C-H,[CH2]S(=O)CN(C)N=O + hydrogen atom ([H]),4.420
C-H,[CH2]N(CS(C)=O)N=O + hydrogen atom ([H]),4.015
C-H,CN([CH]S(C)=O)N=O + hydrogen atom ([H]),4.009
C-N,methyl radical ([CH3]) + CS(=O)C[N]N=O,3.109
C-N,C[N]N=O + [CH2]S(C)=O,2.995
C-S,CN(C[S]=O)N=O + methyl radical ([CH3]),2.448
N-N,C[N]CS(C)=O + [N]=O,1.910
C-S,[CH2]N(C)N=O + C[S]=O,1.876

CN(C[N+](=O)[O-])N=O:

bond,radicals formed,enthalpy of homolysis (eV)
C-H,[CH2]N(C[N+](=O)[O-])N=O + hydrogen atom ([H]),4.050
C-H,CN([CH][N+](=O)[O-])N=O + hydrogen atom ([H]),3.998
C-N,methyl radical ([CH3]) + O=N[N]C[N+](=O)[O-],3.128
C-N,C[N]N=O + [CH2][N+](=O)[O-],2.942
C-N,[CH2]N(C)N=O + O=[N+][O-],2.114
N-N,C[N]C[N+](=O)[O-] + [N]=O,2.017